# Computed effects of one substituent (isolated molecules, 298.15 K, ±2 kJ/mol)

## Bond dissociation enthalpy

substituent,molecule,product,bond dissociation enthalpy (kJ/mol)
acetyl,CC(=O)CC(=O)SCCl,CC(=O)CC(=O)S[CH]Cl + [H],398.3
allyl,C=CCCC(=O)SCCl,C=CCCC(=O)S[CH]Cl + [H],391.6
difluoromethyl,O=C(CC(F)F)SCCl,O=C(CC(F)F)S[CH]Cl + [H],395.6
trimethylsilyl,C[Si](C)(C)CC(=O)SCCl,C[Si](C)(C)CC(=O)S[CH]Cl + [H],397.2
fluoro,O=C(CF)SCCl,O=C(CF)S[CH]Cl + [H],394.8
4-fluorophenyl,O=C(Cc1ccc(F)cc1)SCCl,O=C(Cc1ccc(F)cc1)S[CH]Cl + [H],394.8
carboxy,O=C(O)CC(=O)SCCl,O=C(O)CC(=O)S[CH]Cl + [H],395.6
4-chlorophenyl,O=C(Cc1ccc(Cl)cc1)SCCl,O=C(Cc1ccc(Cl)cc1)S[CH]Cl + [H],394.7

substituent,molecule,product,bond dissociation enthalpy (kJ/mol)
H,NCc1ncc[nH]1,NCC1=NC=C[N]1 + [H],398.8
acetoxy,CC(=O)Oc1c[nH]c(CN)n1,CC(=O)OC1=C[N]C(CN)=N1 + [H],384.2
methylthio,CSc1c[nH]c(CN)n1,CSC1=C[N]C(CN)=N1 + [H],359.5
cyclopropyl,NCc1nc(C2CC2)c[nH]1,NCC1=NC(C2CC2)=C[N]1 + [H],378.2
hydroxy,NCc1nc(O)c[nH]1,NCC1=NC(O)=C[N]1 + [H],361.8
acetamido,CC(=O)Nc1c[nH]c(CN)n1,CC(=O)NC1=C[N]C(CN)=N1 + [H],372.4
fluoro,NCc1nc(F)c[nH]1,NCC1=NC(F)=C[N]1 + [H],383.2
ethynyl,C#Cc1c[nH]c(CN)n1,C#CC1=C[N]C(CN)=N1 + [H],388.5

## Proton affinity

substituent,molecule,product,proton affinity (kJ/mol)
oxiranyl,CS(=O)(=O)c1ccnc(C2CO2)n1,CS(=O)(=O)c1ccnc(C2CO2)[nH+]1,885.2
fluoro,CS(=O)(=O)c1ccnc(F)n1,CS(=O)(=O)c1ccnc(F)[nH+]1,826.7
methyl,Cc1nccc(S(C)(=O)=O)n1,Cc1nccc(S(C)(=O)=O)[nH+]1,883.5
dimethylamino,CN(C)c1nccc(S(C)(=O)=O)n1,CN(C)c1nccc(S(C)(=O)=O)[nH+]1,923.4
H,CS(=O)(=O)c1ccncn1,CS(=O)(=O)c1ccnc[nH+]1,860.5
methoxycarbonyl,COC(=O)c1nccc(S(C)(=O)=O)n1,COC(=O)c1nccc(S(C)(=O)=O)[nH+]1,880.5
hydroxymethyl,CS(=O)(=O)c1ccnc(CO)n1,CS(=O)(=O)c1ccnc(CO)[nH+]1,892.6
cyano,CS(=O)(=O)c1ccnc(C#N)n1,CS(=O)(=O)c1ccnc(C#N)[nH+]1,812.0